Electron affinities of radicals, calculated (gas phase, 298.15 K, from a machine-learned potential, ±0.5 kcal/mol)

radical                   anion                      electron affinity (kcal/mol)
[C]#Cc1cccc(C(=O)CCl)c1   [C-]#Cc1cccc(C(=O)CCl)c1   82.5
C#Cc1cccc(C(=O)[CH]Cl)c1  C#Cc1cccc(C(=O)[CH-]Cl)c1  55.8